# Enthalpies of homolysis, calculated (isolated molecules, 298.15 K, from a machine-learned potential, ±0.5 kcal/mol)

## CCCOCC(C)(C)C

{"bond": "C-H", "radicals_formed": "[CH2]C(C)(C)COCCC + [H]", "enthalpy_of_homolysis_kcal_per_mol": 102.5}
{"bond": "C-H", "radicals_formed": "[CH2]CCOCC(C)(C)C + [H]", "enthalpy_of_homolysis_kcal_per_mol": 101.5}
{"bond": "C-H", "radicals_formed": "C[CH]COCC(C)(C)C + [H]", "enthalpy_of_homolysis_kcal_per_mol": 99.6}
{"bond": "C-H", "radicals_formed": "CCCO[CH]C(C)(C)C + [H]", "enthalpy_of_homolysis_kcal_per_mol": 95.8}
{"bond": "C-H", "radicals_formed": "CC[CH]OCC(C)(C)C + [H]", "enthalpy_of_homolysis_kcal_per_mol": 95.3}
{"bond": "C-C", "radicals_formed": "[CH3] + [CH2]COCC(C)(C)C", "enthalpy_of_homolysis_kcal_per_mol": 90.5}
{"bond": "C-C", "radicals_formed": "CCCOC[C](C)C + [CH3]", "enthalpy_of_homolysis_kcal_per_mol": 88.7}
{"bond": "C-O", "radicals_formed": "CCC[O] + [CH2]C(C)(C)C", "enthalpy_of_homolysis_kcal_per_mol": 87.2}
{"bond": "C-C", "radicals_formed": "[CH2]C + [CH2]OCC(C)(C)C", "enthalpy_of_homolysis_kcal_per_mol": 86.3}
{"bond": "C-O", "radicals_formed": "[CH2]CC + CC(C)(C)C[O]", "enthalpy_of_homolysis_kcal_per_mol": 85.6}
{"bond": "C-C", "radicals_formed": "[CH2]OCCC + C[C](C)C", "enthalpy_of_homolysis_kcal_per_mol": 84.7}

## COP(=O)(O)OCC(C)(C)C

{"bond": "O-P", "radicals_formed": "CO[P](=O)OCC(C)(C)C + [OH]", "enthalpy_of_homolysis_kcal_per_mol": 123.4}
{"bond": "O-H", "radicals_formed": "COP([O])(=O)OCC(C)(C)C + [H]", "enthalpy_of_homolysis_kcal_per_mol": 113.6}
{"bond": "O-P", "radicals_formed": "CO[P](=O)O + CC(C)(C)C[O]", "enthalpy_of_homolysis_kcal_per_mol": 112.8}
{"bond": "O-P", "radicals_formed": "C[O] + CC(C)(C)CO[P](=O)O", "enthalpy_of_homolysis_kcal_per_mol": 112.7}
{"bond": "C-H", "radicals_formed": "[CH2]C(C)(C)COP(=O)(O)OC + [H]", "enthalpy_of_homolysis_kcal_per_mol": 102.6}
{"bond": "C-H", "radicals_formed": "[CH2]OP(=O)(O)OCC(C)(C)C + [H]", "enthalpy_of_homolysis_kcal_per_mol": 99.9}
{"bond": "C-H", "radicals_formed": "COP(=O)(O)O[CH]C(C)(C)C + [H]", "enthalpy_of_homolysis_kcal_per_mol": 99.3}
{"bond": "C-O", "radicals_formed": "COP([O])(=O)O + [CH2]C(C)(C)C", "enthalpy_of_homolysis_kcal_per_mol": 94.5}
{"bond": "C-O", "radicals_formed": "[CH3] + CC(C)(C)COP([O])(=O)O", "enthalpy_of_homolysis_kcal_per_mol": 90.5}
{"bond": "C-C", "radicals_formed": "[CH2]OP(=O)(O)OC + C[C](C)C", "enthalpy_of_homolysis_kcal_per_mol": 89.1}
{"bond": "C-C", "radicals_formed": "COP(=O)(O)OC[C](C)C + [CH3]", "enthalpy_of_homolysis_kcal_per_mol": 88.5}